Conformers (calculated, gas phase, atoms numbered as in the SMILES, hydrogens last, from a machine-learned potential, ±0.4 kJ/mol)

**C=C(C)[C@H](CCl)OC(C)=O**

conformer,shape,energy above the lowest (kJ/mol)
1,C1-C2-C4-C5 89°; C2-C4-C5-Cl6 170°; C2-C4-O7-C8 -80°; C4-O7-C8-C9 178°,0.0
2,C1-C2-C4-C5 126°; C2-C4-C5-Cl6 -57°; C2-C4-O7-C8 -156°; C4-O7-C8-C9 180°,1.5
3,C1-C2-C4-C5 -122°; C2-C4-C5-Cl6 174°; C2-C4-O7-C8 -94°; C4-O7-C8-C9 -179°,1.5
4,C1-C2-C4-C5 -3°; C2-C4-C5-Cl6 177°; C2-C4-O7-C8 -110°; C4-O7-C8-C9 -176°,3.9
5,C1-C2-C4-C5 103°; C2-C4-C5-Cl6 76°; C2-C4-O7-C8 -153°; C4-O7-C8-C9 179°,9.7

**C=C(C)[C@H](C[N+](=O)[O-])OC(C)=O**

conformer,shape,energy above the lowest (kJ/mol)
1,C1-C2-C4-C5 -125°; C2-C4-C5-N6 178°; C4-C5-N6-O7 134°; C2-C4-O9-C10 -88°; C4-O9-C10-C11 -180°,0.0
2,C1-C2-C4-C5 -114°; C2-C4-C5-N6 56°; C4-C5-N6-O7 65°; C2-C4-O9-C10 -158°; C4-O9-C10-C11 176°,1.0
3,C1-C2-C4-C5 -95°; C2-C4-C5-N6 -66°; C4-C5-N6-O7 -80°; C2-C4-O9-C10 -163°; C4-O9-C10-C11 -175°,3.8
4,C1-C2-C4-C5 104°; C2-C4-C5-N6 171°; C4-C5-N6-O7 92°; C2-C4-O9-C10 -139°; C4-O9-C10-C11 -175°,4.2
5,C1-C2-C4-C5 -105°; C2-C4-C5-N6 74°; C4-C5-N6-O7 -125°; C2-C4-O9-C10 86°; C4-O9-C10-C11 -179°,14.5

**C=C(C)C[C@H](OC(C)=O)[C@@H]1CO1**

conformer,shape,energy above the lowest (kJ/mol)
1,C1-C2-C4-C5 -112°; C2-C4-C5-O6 -174°; C4-C5-O6-C7 85°; C5-O6-C7-C8 179°; C4-C5-C10-C11 -94°,0.0
2,C1-C2-C4-C5 -8°; C2-C4-C5-O6 -69°; C4-C5-O6-C7 140°; C5-O6-C7-C8 -178°; C4-C5-C10-C11 135°,3.8
3,C1-C2-C4-C5 -10°; C2-C4-C5-O6 -71°; C4-C5-O6-C7 129°; C5-O6-C7-C8 178°; C4-C5-C10-C11 -100°,5.3
4,C1-C2-C4-C5 -15°; C2-C4-C5-O6 60°; C4-C5-O6-C7 80°; C5-O6-C7-C8 -179°; C4-C5-C10-C11 -88°,9.3
5,C1-C2-C4-C5 -111°; C2-C4-C5-O6 -162°; C4-C5-O6-C7 -66°; C5-O6-C7-C8 -179°; C4-C5-C10-C11 -95°,9.8

**C=C(C)C[C@H](OC(C)=O)c1ccco1**

conformer,shape,energy above the lowest (kJ/mol)
1,C1-C2-C4-C5 106°; C2-C4-C5-O6 -62°; C4-C5-O6-C7 103°; C5-O6-C7-C8 -177°; C4-C5-C10-C11 -131°,0.0
2,C1-C2-C4-C5 94°; C2-C4-C5-O6 -176°; C4-C5-O6-C7 84°; C5-O6-C7-C8 180°; C4-C5-C10-C11 -126°,2.2
3,C1-C2-C4-C5 5°; C2-C4-C5-O6 -172°; C4-C5-O6-C7 156°; C5-O6-C7-C8 178°; C4-C5-C10-C11 -149°,3.8
4,C1-C2-C4-C5 -107°; C2-C4-C5-O6 50°; C4-C5-O6-C7 75°; C5-O6-C7-C8 -176°; C4-C5-C10-C11 130°,5.1
5,C1-C2-C4-C5 7°; C2-C4-C5-O6 -175°; C4-C5-O6-C7 86°; C5-O6-C7-C8 -180°; C4-C5-C10-C11 -141°,6.8